Geometry (computed, gas phase, Å, at the energy minimum)

N[C@@H](O)/C=C/c1ccco1, C7H9NO2:

19
C7H9NO2
H 1.3078 0.4912 -0.6527
O -0.6008 -1.7402 0.9795
H 2.6394 -1.6509 0.5760
H -1.6736 1.8660 -2.0275
C -0.8958 1.9807 -1.2658
C 1.1419 -3.0002 1.5849
C 0.3867 0.0732 -0.2679
H -0.9888 -3.4408 2.0883
N -1.3177 3.0226 -0.3786
H -1.6974 0.2980 -0.0957
C -0.2046 -2.8596 1.6406
O 0.3232 2.3526 -1.9091
H 0.5131 1.7038 -2.5918
C -0.7741 0.6965 -0.4962
C 0.5253 -1.1499 0.4863
H -0.6334 3.1399 0.3574
H 1.7176 -3.7954 2.0228
H -1.3895 3.8969 -0.8812
C 1.6208 -1.8845 0.8307

Rotational constants (GHz): 4.214, 0.589, 0.540

N/C=C/[C@@H](O)C1CC1, C6H11NO:

19
C6H11NO
C 0.3668 0.8844 -0.6175
H 0.3710 2.6450 -3.3316
C 0.5932 1.2365 -1.8880
H -1.9634 -0.2682 2.3799
H 0.5127 -1.1840 -1.0438
C 0.4155 -0.5373 -0.1632
C -0.8333 -0.9309 0.5861
H -0.1482 -0.0993 2.5165
H 0.1616 -2.4550 1.8359
H -1.7259 -0.8711 -0.0219
O 1.5299 -0.7630 0.7061
C -0.9882 -0.5767 2.0360
C -0.7987 -2.0132 1.6228
H -1.6469 -2.6776 1.6859
H 0.2587 3.2347 -1.7789
H 2.2671 -0.2685 0.3433
N 0.6681 2.5364 -2.3775
H 0.1606 1.6358 0.1383
H 0.7992 0.4722 -2.6282

Rotational constants (GHz): 4.938, 0.987, 0.915

N/C=C\[C@@H](O)C1CC1, C6H11NO:

19
C6H11NO
C 1.4808 2.0987 0.0532
H -0.0512 1.5138 -1.4310
H 0.3708 -2.7488 0.2004
C 0.1053 2.3288 0.6183
H 0.7947 -1.0326 -1.6955
H 0.5960 -0.2599 0.9796
H -0.4149 3.2328 0.3426
H -0.0914 1.9789 1.6213
C -1.1751 -0.6778 -0.1420
C -1.4860 -1.9592 0.1104
H 2.2035 1.5930 0.6764
C 0.3254 1.2859 -0.4409
O 1.1483 -0.9724 -0.8042
H -0.8682 -3.8764 0.3655
N -0.5760 -2.9258 0.4994
H -1.9691 0.0163 -0.3754
C 0.2313 -0.1596 -0.0482
H -2.5158 -2.2876 0.0707
H 1.8914 2.8521 -0.6008

Rotational constants (GHz): 4.669, 1.142, 1.006

N/C=C/[C@@H](O)CCO, C5H11NO2:

19
C5H11NO2
H -1.1469 -3.2748 0.4270
C -0.2177 2.2814 0.2234
H 1.1966 1.0114 1.1385
O 0.4707 -3.2020 -0.7637
O 1.1332 -0.5532 -1.1812
C -0.3439 -1.2844 0.5294
N -0.0122 3.4400 0.9598
C 0.0337 -0.1131 -0.3624
H -1.3889 -2.3252 -1.0377
H -1.2143 -0.9818 1.1151
H 0.9827 -2.5219 -1.2130
H 0.8490 3.4698 1.4797
H -0.8186 0.1188 -1.0131
C 0.4022 1.1098 0.4056
H -0.1839 4.2964 0.4631
H -1.0128 2.3593 -0.5090
H 0.4723 -1.4888 1.2255
C -0.6724 -2.5560 -0.2393
H 1.4709 0.2141 -1.6477

Rotational constants (GHz): 5.990, 0.824, 0.764

N/C=C\[C@@H](O)CCO, C5H11NO2:

19
C5H11NO2
H 2.5009 -0.4220 -2.3961
C -1.5661 -0.4642 1.9567
H -1.4146 -1.5172 0.0903
C -0.7459 -1.0566 0.8226
H -1.0032 0.7355 -1.2488
H 2.5314 1.8826 -2.2746
O -0.6363 1.0525 -0.4178
H -0.1046 -1.8464 1.2226
O -2.5803 0.4154 1.5090
H -0.8956 0.0450 2.6597
C 1.8725 0.0606 -1.6600
N 2.0856 1.4164 -1.5064
H -2.1605 1.0091 0.8774
H -2.0710 -1.2584 2.5039
H 0.9499 -1.7285 -1.0940
C 1.0072 -0.6627 -0.9306
H 1.3118 1.9293 -1.1151
C 0.1464 -0.0424 0.1257
H 0.7722 0.4521 0.8756

Rotational constants (GHz): 4.905, 1.020, 0.902

N/C=C/[C@@H](O)c1cccs1, C7H9NOS:

19
C7H9NOS
O 1.5856 -0.4081 1.7055
S 0.0099 -2.5062 0.3812
C -0.3172 2.2756 0.8159
H -0.6915 -4.1780 -1.2480
C 0.4508 -1.0496 -1.6689
H -1.0984 0.4159 1.4462
H 0.5167 2.7853 0.3478
C 0.9103 0.1366 0.5697
C -0.3286 -3.1680 -1.1615
H 0.7329 -0.2135 -2.2918
C -0.2745 0.9490 0.9833
C -0.0430 -2.2875 -2.1653
H -1.4587 3.9488 0.7001
H -2.2001 2.6666 1.4640
N -1.3270 3.1215 1.2551
H -0.1669 -2.5156 -3.2124
C 0.5293 -1.0192 -0.3049
H 1.5774 0.2699 2.3852
H 1.5929 0.7765 -0.0012

Rotational constants (GHz): 2.219, 0.637, 0.572